# Computed bonds broken and formed (isolated molecules, 298.15 K, bond dissociation enthalpies in kJ/mol, from a machine-learned potential, ±2 kJ/mol)

c1nnc2c(n1)COCS2 + chlorine, ClCl → hydrogen chloride, Cl + Clc1nnc2c(n1)COCS2
Broken: H-C in c1nnc2c(n1)COCS2 464.3, Cl-Cl in chlorine, ClCl 242.0
Formed: H-Cl in hydrogen chloride, Cl 431.1, C-Cl in Clc1nnc2c(n1)COCS2 392.7
ΔH = 706.3 - 823.8 = -117.5 kJ/mol

c1nnc2c(n1)SCC2 + hydrogen chloride, Cl → Clc1nnc2c(n1)SCC2 + hydrogen, [H][H]
Broken: C-H in c1nnc2c(n1)SCC2 461.0, Cl-H in hydrogen chloride, Cl 431.1
Formed: C-Cl in Clc1nnc2c(n1)SCC2 390.4, H-H in hydrogen, [H][H] 435.4
ΔH = 892.1 - 825.8 = 66.3 kJ/mol

c1nnc2ccoc2n1 + hydrogen chloride, Cl → Clc1nnc2ccoc2n1 + hydrogen, [H][H]
Broken: C-H in c1nnc2ccoc2n1 464.8, Cl-H in hydrogen chloride, Cl 431.1
Formed: C-Cl in Clc1nnc2ccoc2n1 391.2, H-H in hydrogen, [H][H] 435.4
ΔH = 895.9 - 826.6 = 69.3 kJ/mol